# Enthalpies of isomers (computed, gas phase, 298.15 K)

## C10H9FO2 (±1 kJ/mol)

| isomer | relative enthalpy (kJ/mol) |
| --- | --- |
| CC(=O)O/C=C/c1ccc(F)cc1 | 1 |
| CC(=O)O/C=C\c1ccc(F)cc1 | 0 |

## C5H9BN2O4 (±0.9 kJ/mol)

| isomer | relative enthalpy (kJ/mol) |
| --- | --- |
| CC(=O)N/C=N/C(=O)CB(O)O | 9 |
| CC(=O)N/C=N\C(=O)CB(O)O | 0 |

## C11H8F4 (±1 kJ/mol)

| isomer | relative enthalpy (kJ/mol) |
| --- | --- |
| C=C(F)/C=C\c1ccc(C(F)(F)F)cc1 | 21 |
| C=C(F)/C=C/c1ccc(C(F)(F)F)cc1 | 0 |

## C12H24N2 (±3 kJ/mol)

| isomer | relative enthalpy (kJ/mol) |
| --- | --- |
| CN(C)[C@@H]1C[C@H](CN)CC[C@H]1C1CC1 | 131 |
| C1CC[C@@H]2CCCNCC[C@@H]2CNC1 | 106 |
| C1CCN[C@@H]2CCNCCC[C@@H]2CC1 | 101 |
| CN(C)[C@@H]1CCCCC[C@@H]2NCC[C@H]21 | 100 |
| C1CCC(CN2CCCNCC2)CC1 | 71 |
| CC[C@@]12CCC[C@@H](NN)[C@@H]1[C@@H](C)CC2 | 69 |
| C[C@@H]1CCNC[C@H]1CC[C@@H]1CCNC1 | 44 |
| CN[C@@H]1CN[C@@H](C(C)C)[C@H]2CCC[C@H]21 | 30 |
| C1CCC(NCC2CCNCC2)CC1 | 21 |
| N[C@@H]1CCCCC[C@@H]2[C@H]1CCC[C@H]2N | 13 |
| C[C@@H]1NC[C@@H]2CC[C@@H](C(C)(C)C)N[C@H]21 | 12 |
| CC(C)(C)[C@@H]1C[C@H](N)C[C@@H]2CCN[C@@H]21 | 0 |

## C8H12OSi (±0.8 kJ/mol)

| isomer | relative enthalpy (kJ/mol) |
| --- | --- |
| C=C/C=C(/[SiH3])C(=O)C1CC1 | 8 |
| C=C/C=C(\[SiH3])C(=O)C1CC1 | 0 |

## C13H14OSi (±3 kJ/mol)

| isomer | relative enthalpy (kJ/mol) |
| --- | --- |
| [SiH3][C@@H](Oc1ccccc1)c1ccccc1 | 153 |
| c1ccc(CO[SiH2]c2ccccc2)cc1 | 0 |